Relaxed molecules: computed positions (Å); atoms in the order of the SMILES, hydrogens last

| atom | x (Å) | y (Å) | z (Å) |
| --- | --- | --- | --- |
| C1 | 3.124 | -2.116 | 1.113 |
| C2 | 2.195 | -1.068 | 0.568 |
| C3 | 1.582 | -0.143 | 1.417 |
| C4 | 0.703 | 0.809 | 0.923 |
| C5 | 0.411 | 0.871 | -0.441 |
| C6 | -0.564 | 1.904 | -0.955 |
| C7 | -1.949 | 1.632 | -0.435 |
| N8 | -2.506 | 2.427 | 0.387 |
| C9 | -2.578 | 0.358 | -0.903 |
| C10 | -2.776 | -0.746 | 0.038 |
| O11 | -3.870 | 0.075 | -0.380 |
| C12 | 1.021 | -0.048 | -1.289 |
| C13 | 1.902 | -1.003 | -0.791 |
| H14 | 3.642 | -1.758 | 2.000 |
| H15 | 2.573 | -3.015 | 1.393 |
| H16 | 3.870 | -2.403 | 0.373 |
| H17 | 1.800 | -0.169 | 2.477 |
| H18 | 0.235 | 1.518 | 1.595 |
| H19 | -0.572 | 1.884 | -2.046 |
| H20 | -0.278 | 2.903 | -0.633 |
| H21 | -3.430 | 2.059 | 0.625 |
| H22 | -2.449 | 0.116 | -1.953 |
| H23 | -2.468 | -0.605 | 1.066 |
| H24 | -2.800 | -1.764 | -0.329 |
| H25 | 0.812 | -0.015 | -2.352 |
| H26 | 2.371 | -1.704 | -1.470 |

Bonds of each atom but hydrogen, with their lengths:
C1: C2 1.503, H14 1.088, H15 1.091, H16 1.089
C2: C1 1.503, C3 1.397, C13 1.392
C3: C2 1.397, C4 1.387, H17 1.082
C4: C3 1.387, C5 1.396, H18 1.083
C5: C4 1.396, C6 1.511, C12 1.391
C6: C5 1.511, C7 1.504, H19 1.091, H20 1.088
C7: C6 1.504, N8 1.272, C9 1.496
N8: C7 1.272, H21 1.023
C9: C7 1.496, C10 1.464, O11 1.422, H22 1.085
C10: C9 1.464, O11 1.430, H23 1.082, H24 1.082
O11: C9 1.422, C10 1.430
C12: C5 1.391, C13 1.391, H25 1.084
C13: C2 1.392, C12 1.391, H26 1.083

Double bond: C7=N8
Aromatic bonds: C2:C3, C2:C13, C3:C4, C4:C5, C5:C12, C12:C13

SMILES: Cc1ccc(CC(=N)[C@H]2CO2)cc1

| atom | x (Å) | y (Å) | z (Å) |
| --- | --- | --- | --- |
| C1 | -4.140 | 0.461 | 0.157 |
| C2 | -2.733 | 0.713 | -0.130 |
| C3 | -1.574 | 0.952 | -0.388 |
| C4 | -0.192 | 1.157 | -0.651 |
| C5 | 0.410 | 2.303 | -0.999 |
| C6 | 1.883 | 2.112 | -1.224 |
| C7 | 2.155 | 0.743 | -0.579 |
| C8 | 0.803 | 0.015 | -0.608 |
| N9 | 0.565 | -0.853 | 0.528 |
| C10 | 1.171 | -2.064 | 0.613 |
| C11 | 0.767 | -2.921 | 1.788 |
| O12 | 2.011 | -2.423 | -0.196 |
| H13 | -4.264 | -0.474 | 0.698 |
| H14 | -4.713 | 0.396 | -0.766 |
| H15 | -4.559 | 1.264 | 0.761 |
| H16 | -0.109 | 3.239 | -1.148 |
| H17 | 2.099 | 2.099 | -2.296 |
| H18 | 2.484 | 2.910 | -0.790 |
| H19 | 2.936 | 0.170 | -1.069 |
| H20 | 2.436 | 0.881 | 0.466 |
| H21 | 0.717 | -0.589 | -1.515 |
| H22 | -0.216 | -0.649 | 1.126 |
| H23 | -0.076 | -2.514 | 2.340 |
| H24 | 0.520 | -3.914 | 1.423 |
| H25 | 1.620 | -3.014 | 2.458 |

Bonds of each atom but hydrogen, with their lengths:
C1: C2 1.458, H13 1.087, H14 1.088, H15 1.089
C2: C1 1.458, C3 1.211
C3: C2 1.211, C4 1.422
C4: C3 1.422, C5 1.340, C8 1.515
C5: C4 1.340, C6 1.502, H16 1.081
C6: C5 1.502, C7 1.538, H17 1.094, H18 1.089
C7: C6 1.538, C8 1.536, H19 1.086, H20 1.091
C8: C4 1.515, C7 1.536, N9 1.449, H21 1.093
N9: C8 1.449, C10 1.357, H22 1.005
C10: N9 1.357, C11 1.509, O12 1.220
C11: C10 1.509, H23 1.087, H24 1.086, H25 1.089
O12: C10 1.220

Double bonds: C4=C5, C10=O12
Triple bond: C2#C3

SMILES: CC#CC1=CCC[C@H]1NC(C)=O